**Enthalpies of isomers, calculated (isolated molecules, 298.15 K)**

C7H13NO3 (±0.9 kJ/mol)

{"isomer": "CN(C)[C@H](O)/C=C/CC(=O)O", "enthalpy_above_the_lowest_of_these_kj_per_mol": 6.7}
{"isomer": "CN(C)[C@H](O)/C=C\\CC(=O)O", "enthalpy_above_the_lowest_of_these_kj_per_mol": 0.0}

C10H10O2 (±2 kJ/mol)

{"isomer": "C#CC/C(O)=C/C(=O)CC#CC", "enthalpy_above_the_lowest_of_these_kj_per_mol": 341.6}
{"isomer": "COc1ccc(C2=C[C@H]2O)cc1", "enthalpy_above_the_lowest_of_these_kj_per_mol": 278.2}
{"isomer": "OCC=C=COc1ccccc1", "enthalpy_above_the_lowest_of_these_kj_per_mol": 244.4}
{"isomer": "C=CCC(=C=O)Cc1ccco1", "enthalpy_above_the_lowest_of_these_kj_per_mol": 226.4}
{"isomer": "C=CCCC(=C=O)c1ccco1", "enthalpy_above_the_lowest_of_these_kj_per_mol": 219.5}
{"isomer": "Cc1ccc([C@H]2COC2=O)cc1", "enthalpy_above_the_lowest_of_these_kj_per_mol": 40.6}
{"isomer": "O=CCCC(=O)c1ccccc1", "enthalpy_above_the_lowest_of_these_kj_per_mol": 33.5}
{"isomer": "C=CCc1ccc(C(=O)O)cc1", "enthalpy_above_the_lowest_of_these_kj_per_mol": 0.0}

C10H16F4 (±1 kJ/mol)

{"isomer": "CC(C)[C@H]1CC[C@H](F)[C@H](C(F)(F)F)C1", "enthalpy_above_the_lowest_of_these_kj_per_mol": 14.3}
{"isomer": "CC(C)[C@H]1CC[C@@H](F)[C@H](C(F)(F)F)C1", "enthalpy_above_the_lowest_of_these_kj_per_mol": 4.2}
{"isomer": "CC(C)[C@H]1CC[C@H](F)[C@@H](C(F)(F)F)C1", "enthalpy_above_the_lowest_of_these_kj_per_mol": 0.9}
{"isomer": "CC(C)[C@H]1CC[C@@H](F)[C@@H](C(F)(F)F)C1", "enthalpy_above_the_lowest_of_these_kj_per_mol": 0.0}

C16H26N6O (±4 kJ/mol)

{"isomer": "C#Cc1c(C)nnn1CN[C@H]1CNC[C@H]2N[C@H](OC)CCC[C@H]21", "enthalpy_above_the_lowest_of_these_kj_per_mol": 119.9}
{"isomer": "CC(C)C(C)(C)OCn1nc(NN)c2cc(/C=C/NN)ccc21", "enthalpy_above_the_lowest_of_these_kj_per_mol": 68.3}
{"isomer": "CN/C(=N\\O)[C@]12CNCC[C@H]1CCC[C@@H](Cc1cnccn1)N2", "enthalpy_above_the_lowest_of_these_kj_per_mol": 2.1}
{"isomer": "CC(=O)c1cc(NN)c(/N=N/[C@]23CCCCN[C@@H]2CCCC3)[nH]1", "enthalpy_above_the_lowest_of_these_kj_per_mol": 0.0}